## Calculated tautomeric equilibria (gas phase, 298.15 K, ±0.4 kcal/mol)

tautomer A,tautomer B,ΔH (A to B) (kcal/mol),ΔG (A to B) (kcal/mol)
N#CC1CC(=O)N(S)C1,N#CC1C=C(O)N(S)C1,21.4,21.9